Tautomeric equilibria (computed, gas phase, 298.15 K, ±0.4 kcal/mol)

tautomer A: tautomer B, ΔH (A to B) (kcal/mol), ΔG (A to B) (kcal/mol), B at equilibrium (%)
- CC(=O)C(=O)C(C)(C)C: C=C(O)C(=O)C(C)(C)C, 6.4, 7.5, <1
- CC(=O)C(=O)C1CO1: C=C(O)C(=O)C1CO1, 4.6, 5.5, <1
- CC(=O)C(=O)C1CO1: CC(=O)C(O)=C1CO1, 9.7, 10.1, <1
- CC(=O)C(=O)C1CO1: C=C(O)C(O)=C1CO1, 25.7, 25.9, <1